**Enthalpies of homolysis (computed, gas phase, 298.15 K, ±0.02 eV)**

NC(=O)COP(=O)(O)O

| bond | radicals formed | enthalpy of homolysis (eV) |
| --- | --- | --- |
| C-C | N[C]=O + [CH2]OP(=O)(O)O | 3.914 |
| C-O | [CH2]C(N)=O + [O]P(=O)(O)O | 3.994 |
| C-H | NC(=O)[CH]OP(=O)(O)O + hydrogen atom, [H] | 4.011 |
| C-N | amino radical, [NH2] + O=[C]COP(=O)(O)O | 4.457 |
| O-P | NC(=O)C[O] + O=[P](O)O | 4.953 |
| N-H | [NH]C(=O)COP(=O)(O)O + hydrogen atom, [H] | 4.969 |
| O-H | NC(=O)COP([O])(=O)O + hydrogen atom, [H] | 5.059 |
| O-P | NC(=O)CO[P](=O)O + hydroxyl radical, [OH] | 5.447 |

O=CCOP(=O)(O)O

| bond | radicals formed | enthalpy of homolysis (eV) |
| --- | --- | --- |
| C-C | formyl radical, [CH]=O + [CH2]OP(=O)(O)O | 3.682 |
| C-O | [CH2]C=O + [O]P(=O)(O)O | 3.765 |
| C-H | O=C[CH]OP(=O)(O)O + hydrogen atom, [H] | 3.796 |
| C-H | O=[C]COP(=O)(O)O + hydrogen atom, [H] | 3.983 |
| O-P | [O]CC=O + O=[P](O)O | 5.018 |
| O-H | [O]P(=O)(O)OCC=O + hydrogen atom, [H] | 5.095 |
| O-P | O=CCO[P](=O)O + hydroxyl radical, [OH] | 5.449 |

O=P(O)(O)OCBr

| bond | radicals formed | enthalpy of homolysis (eV) |
| --- | --- | --- |
| C-Br | [CH2]OP(=O)(O)O + bromine atom, [Br] | 3.015 |
| C-O | [O]P(=O)(O)O + [CH2]Br | 3.947 |
| C-H | O=P(O)(O)O[CH]Br + hydrogen atom, [H] | 4.357 |
| O-P | O=[P](O)O + [O]CBr | 4.758 |
| O-H | [O]P(=O)(O)OCBr + hydrogen atom, [H] | 5.082 |
| O-P | O=[P](O)OCBr + hydroxyl radical, [OH] | 5.388 |